Relaxed molecules: calculated positions (Å); atoms in the order of the SMILES, hydrogens last

**CN(C)/C=C\N(C)C[SiH3]**

atom  x (Å)   y (Å)   z (Å)
C1    -2.920  0.560   1.588
N2    -1.567  0.546   1.068
C3    -1.321  1.677   0.185
C4    -1.184  -0.700  0.555
C5    0.005   -1.027  0.016
N6    1.127   -0.178  -0.090
C7    1.599   0.301   1.205
C8    2.204   -0.746  -0.891
Si9   1.745   -0.974  -2.701
H10   -3.091  1.495   2.118
H11   -3.673  0.471   0.793
H12   -3.054  -0.260  2.291
H13   -0.291  1.661   -0.164
H14   -1.980  1.650   -0.692
H15   -1.504  2.601   0.731
H16   -1.918  -1.492  0.642
H17   0.118   -2.038  -0.358
H18   2.032   -0.511  1.802
H19   0.767   0.732   1.759
H20   2.359   1.067   1.049
H21   3.043   -0.046  -0.871
H22   2.582   -1.690  -0.463
H23   2.946   -1.444  -3.422
H24   1.307   0.316   -3.268
H25   0.671   -1.970  -2.881

**C=C[C@@H](CC(C)=O)OC/C=C/CC#N**

atom  x (Å)   y (Å)   z (Å)
C1    3.167   -0.923  -1.944
C2    2.418   -0.981  -0.845
C3    0.934   -1.183  -0.863
C4    0.516   -2.454  -0.143
C5    -0.992  -2.616  -0.251
C6    -1.787  -2.527  1.020
O7    -1.507  -2.789  -1.333
O8    0.265   -0.124  -0.181
C9    0.249   1.078   -0.921
C10   -0.389  2.167   -0.128
C11   -0.853  2.019   1.109
C12   -1.498  3.109   1.923
C13   -1.547  4.395   1.229
N14   -1.574  5.399   0.658
H15   4.238   -0.792  -1.894
H16   2.720   -1.014  -2.927
H17   2.869   -0.881  0.137
H18   0.577   -1.234  -1.898
H19   0.990   -3.309  -0.623
H20   0.840   -2.405  0.896
H21   -1.595  -1.560  1.484
H22   -2.845  -2.644  0.810
H23   -1.454  -3.296  1.718
H24   -0.305  0.930   -1.856
H25   1.269   1.372   -1.194
H26   -0.459  3.128   -0.627
H27   -0.775  1.058   1.597
H28   -0.956  3.250   2.859
H29   -2.517  2.828   2.193

**CSN(NC(C)=O)C(=O)O**

atom  x (Å)   y (Å)   z (Å)
C1    0.999   2.424   0.432
S2    -0.058  1.628   1.648
N3    -0.078  0.021   1.119
N4    -1.064  -0.392  0.238
C5    -0.745  -0.480  -1.105
C6    -1.743  -1.256  -1.920
O7    0.238   0.049   -1.568
C8    0.950   -0.887  1.304
O9    0.921   -2.020  0.894
O10   1.962   -0.364  2.012
H11   0.598   2.305   -0.570
H12   1.008   3.476   0.713
H13   2.008   2.024   0.490
H14   -1.684  -1.090  0.616
H15   -2.682  -1.415  -1.395
H16   -1.929  -0.721  -2.847
H17   -1.302  -2.220  -2.163
H18   2.601   -1.079  2.099

**COCn1cccc1**

atom  x (Å)   y (Å)   z (Å)
C1    -0.911  -2.044  0.484
O2    -0.191  -1.942  -0.731
C3    0.903   -1.078  -0.639
N4    0.529   0.279   -0.337
C5    -0.238  1.081   -1.143
C6    -0.500  2.245   -0.466
C7    0.130   2.146   0.805
C8    0.747   0.922   0.857
H9    -0.266  -2.412  1.288
H10   -1.331  -1.081  0.777
H11   -1.713  -2.754  0.312
H12   1.597   -1.398  0.146
H13   1.396   -1.121  -1.608
H14   -0.541  0.742   -2.118
H15   -1.072  3.075   -0.842
H16   0.131   2.886   1.587
H17   1.332   0.455   1.629

**CC#C/C=C/C=C\C=C/c1ccc(C)cc1**

atom  x (Å)   y (Å)   z (Å)
C1    -0.968  -6.375  -4.410
C2    -0.290  -5.231  -3.807
C3    0.262   -4.279  -3.305
C4    0.933   -3.164  -2.738
C5    0.427   -2.417  -1.734
C6    1.128   -1.281  -1.185
C7    0.696   -0.489  -0.177
C8    -0.516  -0.691  0.590
C9    -1.046  0.172   1.480
C10   -0.593  1.535   1.780
C11   -0.679  2.015   3.093
C12   -0.274  3.301   3.414
C13   0.214   4.167   2.434
C14   0.669   5.554   2.786
C15   0.273   3.702   1.121
C16   -0.124  2.411   0.796
H17   -0.254  -7.157  -4.661
H18   -1.482  -6.078  -5.322
H19   -1.704  -6.791  -3.724
H20   1.902   -2.909  -3.150
H21   -0.546  -2.678  -1.338
H22   2.083   -1.048  -1.641
H23   1.323   0.345   0.110
H24   -1.015  -1.646  0.482
H25   -1.896  -0.171  2.059
H26   -1.063  1.363   3.868
H27   -0.346  3.644   4.438
H28   1.714   5.552   3.100
H29   0.080   5.964   3.605
H30   0.582   6.224   1.933
H31   0.618   4.365   0.338
H32   -0.106  2.090   -0.237

**C/N=C(/CB(O)O)C(C)C**

atom  x (Å)   y (Å)   z (Å)
C1    2.461   0.585   -0.553
N2    1.076   0.518   -0.996
C3    0.186   -0.029  -0.258
C4    -1.237  -0.074  -0.751
B5    -1.606  0.776   -2.041
O6    -0.687  1.402   -2.806
O7    -2.933  0.839   -2.366
C8    0.467   -0.612  1.115
C9    0.143   0.439   2.180
C10   -0.301  -1.903  1.379
H11   2.922   -0.404  -0.553
H12   2.561   1.009   0.447
H13   3.014   1.212   -1.246
H14   -1.495  -1.118  -0.959
H15   -1.913  0.203   0.064
H16   0.186   1.236   -2.389
H17   -3.062  1.355   -3.165
H18   1.531   -0.839  1.175
H19   0.363   0.049   3.173
H20   0.720   1.351   2.033
H21   -0.916  0.702   2.152
H22   -1.375  -1.727  1.424
H23   0.008   -2.323  2.335
H24   -0.113  -2.647  0.606

**CC(=O)C/C=C/C=C/C=C\Cl**

atom  x (Å)   y (Å)   z (Å)
C1    -1.995  -2.046  3.526
C2    -1.887  -1.737  2.056
O3    -2.114  -2.566  1.205
C4    -1.490  -0.313  1.706
C5    -1.069  -0.146  0.286
C6    0.080   0.434   -0.087
C7    0.483   0.591   -1.467
C8    1.640   1.170   -1.845
C9    2.026   1.318   -3.227
C10   3.160   1.867   -3.678
Cl11  4.384   2.505   -2.641
H12   -0.995  -2.056  3.962
H13   -2.564  -1.273  4.042
H14   -2.461  -3.016  3.669
H15   -0.712  0.027   2.392
H16   -2.373  0.301   1.922
H17   -1.740  -0.538  -0.469
H18   0.762   0.811   0.670
H19   -0.195  0.215   -2.227
H20   2.321   1.545   -1.090
H21   1.339   0.953   -3.982
H22   3.399   1.953   -4.724

**CC[C@@H](C#N)c1ccc(C(F)(F)F)cc1**

atom  x (Å)   y (Å)   z (Å)
C1    -2.163  -1.284  -2.961
C2    -1.137  -1.108  -1.854
C3    -1.370  0.165   -1.018
C4    -2.694  0.115   -0.391
N5    -3.736  0.037   0.106
C6    -0.274  0.354   0.009
C7    -0.409  -0.085  1.321
C8    0.645   0.045   2.219
C9    1.837   0.620   1.804
C10   2.998   0.745   2.744
F11   2.644   0.549   4.016
F12   3.567   1.955   2.669
F13   3.957   -0.148  2.460
C14   1.982   1.069   0.494
C15   0.930   0.934   -0.396
H16   -2.147  -0.436  -3.646
H17   -3.169  -1.369  -2.553
H18   -1.955  -2.185  -3.535
H19   -0.132  -1.039  -2.270
H20   -1.145  -1.965  -1.179
H21   -1.370  1.025   -1.692
H22   -1.342  -0.519  1.651
H23   0.533   -0.292  3.238
H24   2.909   1.527   0.178
H25   1.039   1.288   -1.413